**Enthalpies of isomers of C10H11NO3 (computed, gas phase, 298.15 K, machine-learned potential, ±1 kJ/mol)**

isomer,ΔH relative to the lowest isomer listed (kJ/mol)
CO[C@@H](O)/C=C/C(=O)c1ccncc1,0
CO[C@@H](O)/C=C\C(=O)c1ccncc1,3